## Computed bond lengths and angles (isolated molecules, atoms numbered as in the SMILES, hydrogens last)

### c1cc2n[nH]c(CCCc3nc[nH]n3)c2cn1

bond: length (Å)
C1:C2: 1.368
C2:C3: 1.413
C3:N4: 1.342
N4:N5: 1.347
N5:C6: 1.344
C6-C7: 1.492
C7-C8: 1.533
C8-C9: 1.532
C9-C10: 1.490
C10:N11: 1.371
N11:C12: 1.318
C12:N13: 1.338
N13:N14: 1.353
C6:C15: 1.398
C15:C16: 1.413
C16:N17: 1.311
N17:C1: 1.373
C15:C3: 1.421
N14:C10: 1.322

angle: value (degrees)
C2-C1-N17: 125.5
C1-C2-C3: 116.7
C2-C3-N4: 129.6
C2-C3-C15: 118.6
N4-C3-C15: 111.8
C3-N4-N5: 103.0
N4-N5-C6: 115.7
N5-C6-C7: 122.8
N5-C6-C15: 104.7
C7-C6-C15: 132.4
C6-C7-C8: 113.7
C7-C8-C9: 114.5
C8-C9-C10: 113.6
C9-C10-N11: 123.4

### C/N=C/C=C/F

bond: length (Å)
C1-N2: 1.448
N2=C3: 1.272
C3-C4: 1.453
C4=C5: 1.330
C5-F6: 1.336

angle: value (degrees)
C1-N2-C3: 116.8
N2-C3-C4: 121.2
C3-C4-C5: 120.5
C4-C5-F6: 121.8

### C/N=C\C=C/F

bond: length (Å)
C1-N2: 1.457
N2=C3: 1.277
C3-C4: 1.462
C4=C5: 1.332
C5-F6: 1.337

angle: value (degrees)
C1-N2-C3: 118.2
N2-C3-C4: 126.9
C3-C4-C5: 123.2
C4-C5-F6: 122.0

### NC(=O)[C@@H]1CCN[C@@H](CC(=O)C2CCCCC2)C1

bond: length (Å)
N1-C2: 1.368
C2=O3: 1.216
C2-C4: 1.526
C4-C5: 1.528
C5-C6: 1.523
C6-N7: 1.461
N7-C8: 1.455
C8-C9: 1.529
C9-C10: 1.513
C10=O11: 1.215
C10-C12: 1.522
C12-C13: 1.537
C13-C14: 1.525
C14-C15: 1.525
C15-C16: 1.525
C16-C17: 1.526
C8-C18: 1.522
C18-C4: 1.536
C17-C12: 1.527

angle: value (degrees)
N1-C2-O3: 121.2
N1-C2-C4: 115.1
O3-C2-C4: 123.7
C2-C4-C5: 111.4
C2-C4-C18: 111.7
C5-C4-C18: 110.2
C4-C5-C6: 112.1
C5-C6-N7: 109.4
C6-N7-C8: 111.3
N7-C8-C9: 109.8
N7-C8-C18: 108.0
C9-C8-C18: 111.6
C8-C9-C10: 110.4
C9-C10-O11: 120.5

### C#CCCC(=O)/N=C\B(O)O

bond: length (Å)
C1#C2: 1.205
C2-C3: 1.462
C3-C4: 1.531
C4-C5: 1.508
C5=O6: 1.217
C5-N7: 1.397
N7=C8: 1.280
C8-B9: 1.595
B9-O10: 1.358
B9-O11: 1.349

angle: value (degrees)
C1-C2-C3: 176.7
C2-C3-C4: 111.3
C3-C4-C5: 112.6
C4-C5-O6: 122.7
C4-C5-N7: 113.9
O6-C5-N7: 123.1
C5-N7-C8: 122.8
N7-C8-B9: 128.7
C8-B9-O10: 114.9
C8-B9-O11: 124.3
O10-B9-O11: 120.7